## Bond lengths and angles (calculated, isolated molecules, atoms numbered as in the SMILES, hydrogens last)

### C#C/C=C\C=C/N

{"bond": "C1#C2", "length_angstrom": 1.209}
{"bond": "C2-C3", "length_angstrom": 1.422}
{"bond": "C3=C4", "length_angstrom": 1.352}
{"bond": "C4-C5", "length_angstrom": 1.440}
{"bond": "C5=C6", "length_angstrom": 1.349}
{"bond": "C6-N7", "length_angstrom": 1.384}
{"bond": "C1-H8", "length_angstrom": 1.061}
{"bond": "C3-H9", "length_angstrom": 1.081}
{"bond": "C4-H10", "length_angstrom": 1.084}
{"bond": "C5-H11", "length_angstrom": 1.080}
{"bond": "C6-H12", "length_angstrom": 1.081}
{"bond": "N7-H13", "length_angstrom": 1.004}
{"bond": "N7-H14", "length_angstrom": 1.005}

{"angle": "C1-C2-C3", "value_degrees": 179.1}
{"angle": "C2-C3-C4", "value_degrees": 123.6}
{"angle": "C3-C4-C5", "value_degrees": 125.0}
{"angle": "C4-C5-C6", "value_degrees": 124.6}
{"angle": "C5-C6-N7", "value_degrees": 126.7}

### C=C(C)/C=C\C=C\N

{"bond": "C1=C2", "length_angstrom": 1.345}
{"bond": "C2-C3", "length_angstrom": 1.502}
{"bond": "C2-C4", "length_angstrom": 1.460}
{"bond": "C4=C5", "length_angstrom": 1.352}
{"bond": "C5-C6", "length_angstrom": 1.446}
{"bond": "C6=C7", "length_angstrom": 1.346}
{"bond": "C7-N8", "length_angstrom": 1.386}
{"bond": "C1-H9", "length_angstrom": 1.081}
{"bond": "C1-H10", "length_angstrom": 1.081}
{"bond": "C3-H11", "length_angstrom": 1.088}
{"bond": "C3-H12", "length_angstrom": 1.090}
{"bond": "C3-H13", "length_angstrom": 1.090}
{"bond": "C4-H14", "length_angstrom": 1.084}
{"bond": "C5-H15", "length_angstrom": 1.086}
{"bond": "C6-H16", "length_angstrom": 1.080}
{"bond": "C7-H17", "length_angstrom": 1.083}
{"bond": "N8-H18", "length_angstrom": 1.005}
{"bond": "N8-H19", "length_angstrom": 1.006}

{"angle": "C1-C2-C3", "value_degrees": 119.8}
{"angle": "C1-C2-C4", "value_degrees": 118.6}
{"angle": "C3-C2-C4", "value_degrees": 121.6}
{"angle": "C2-C4-C5", "value_degrees": 131.0}
{"angle": "C4-C5-C6", "value_degrees": 131.1}
{"angle": "C5-C6-C7", "value_degrees": 120.7}
{"angle": "C6-C7-N8", "value_degrees": 125.5}

### CC(C)/C=C\C=C/N

{"bond": "C1-C2", "length_angstrom": 1.528}
{"bond": "C2-C3", "length_angstrom": 1.528}
{"bond": "C2-C4", "length_angstrom": 1.498}
{"bond": "C4=C5", "length_angstrom": 1.344}
{"bond": "C5-C6", "length_angstrom": 1.450}
{"bond": "C6=C7", "length_angstrom": 1.347}
{"bond": "C7-N8", "length_angstrom": 1.390}
{"bond": "C1-H9", "length_angstrom": 1.091}
{"bond": "C1-H10", "length_angstrom": 1.090}
{"bond": "C1-H11", "length_angstrom": 1.089}
{"bond": "C2-H12", "length_angstrom": 1.091}
{"bond": "C3-H13", "length_angstrom": 1.092}
{"bond": "C3-H14", "length_angstrom": 1.090}
{"bond": "C3-H15", "length_angstrom": 1.089}
{"bond": "C4-H16", "length_angstrom": 1.086}
{"bond": "C5-H17", "length_angstrom": 1.085}
{"bond": "C6-H18", "length_angstrom": 1.079}
{"bond": "C7-H19", "length_angstrom": 1.081}
{"bond": "N8-H20", "length_angstrom": 1.006}
{"bond": "N8-H21", "length_angstrom": 1.004}

{"angle": "C1-C2-C3", "value_degrees": 110.3}
{"angle": "C1-C2-C4", "value_degrees": 110.1}
{"angle": "C3-C2-C4", "value_degrees": 110.4}
{"angle": "C2-C4-C5", "value_degrees": 127.0}
{"angle": "C4-C5-C6", "value_degrees": 126.6}
{"angle": "C5-C6-C7", "value_degrees": 124.3}
{"angle": "C6-C7-N8", "value_degrees": 126.4}